**Bond lengths and angles (calculated, gas phase, atoms numbered as in the SMILES, hydrogens last)**

CC(=O)O/C=C\C(=O)CC1CC1

| bond | length (Å) |
| --- | --- |
| C1-C2 | 1.494 |
| C2=O3 | 1.196 |
| C2-O4 | 1.374 |
| O4-C5 | 1.370 |
| C5=C6 | 1.336 |
| C6-C7 | 1.481 |
| C7=O8 | 1.218 |
| C7-C9 | 1.511 |
| C9-C10 | 1.512 |
| C10-C11 | 1.501 |
| C11-C12 | 1.505 |
| C12-C10 | 1.502 |

| angle | value (degrees) |
| --- | --- |
| C1-C2-O3 | 126.9 |
| C1-C2-O4 | 109.7 |
| O3-C2-O4 | 123.4 |
| C2-O4-C5 | 117.0 |
| O4-C5-C6 | 122.6 |
| C5-C6-C7 | 129.7 |
| C6-C7-O8 | 118.3 |
| C6-C7-C9 | 121.2 |
| O8-C7-C9 | 120.5 |
| C7-C9-C10 | 110.7 |
| C9-C10-C11 | 118.4 |
| C9-C10-C12 | 119.0 |
| C11-C10-C12 | 60.2 |
| C10-C11-C12 | 59.9 |

C=CCc1cc(N)n[nH]1

| bond | length (Å) |
| --- | --- |
| C1=C2 | 1.332 |
| C2-C3 | 1.500 |
| C3-C4 | 1.496 |
| C4:C5 | 1.378 |
| C5:C6 | 1.414 |
| C6-N7 | 1.394 |
| C6:N8 | 1.325 |
| N8:N9 | 1.357 |
| N9:C4 | 1.349 |

| angle | value (degrees) |
| --- | --- |
| C1-C2-C3 | 123.9 |
| C2-C3-C4 | 111.9 |
| C3-C4-C5 | 131.9 |
| C3-C4-N9 | 121.8 |
| C5-C4-N9 | 106.2 |
| C4-C5-C6 | 104.6 |
| C5-C6-N7 | 127.3 |
| C5-C6-N8 | 112.0 |
| N7-C6-N8 | 120.6 |
| C6-N8-N9 | 104.0 |
| N8-N9-C4 | 113.3 |

CC(=O)c1cc2ccccc2[nH]1

| bond | length (Å) |
| --- | --- |
| C1-C2 | 1.503 |
| C2=O3 | 1.219 |
| C2-C4 | 1.465 |
| C4:C5 | 1.376 |
| C5:C6 | 1.426 |
| C6:C7 | 1.404 |
| C7:C8 | 1.379 |
| C8:C9 | 1.410 |
| C9:C10 | 1.381 |
| C10:C11 | 1.398 |
| C11:N12 | 1.366 |
| N12:C4 | 1.374 |
| C11:C6 | 1.415 |

| angle | value (degrees) |
| --- | --- |
| C1-C2-O3 | 122.5 |
| C1-C2-C4 | 117.8 |
| O3-C2-C4 | 119.7 |
| C2-C4-C5 | 131.7 |
| C2-C4-N12 | 118.9 |
| C5-C4-N12 | 109.4 |
| C4-C5-C6 | 106.8 |
| C5-C6-C7 | 133.9 |
| C5-C6-C11 | 106.8 |
| C7-C6-C11 | 119.2 |
| C6-C7-C8 | 118.7 |
| C7-C8-C9 | 121.1 |
| C8-C9-C10 | 121.5 |
| C9-C10-C11 | 117.3 |

C=C[C@H](C)O/C=C/OC

| bond | length (Å) |
| --- | --- |
| C1=C2 | 1.331 |
| C2-C3 | 1.499 |
| C3-C4 | 1.513 |
| C3-O5 | 1.432 |
| O5-C6 | 1.375 |
| C6=C7 | 1.335 |
| C7-O8 | 1.357 |
| O8-C9 | 1.412 |

| angle | value (degrees) |
| --- | --- |
| C1-C2-C3 | 123.9 |
| C2-C3-C4 | 111.7 |
| C2-C3-O5 | 110.7 |
| C4-C3-O5 | 106.0 |
| C3-O5-C6 | 113.5 |
| O5-C6-C7 | 118.7 |
| C6-C7-O8 | 126.8 |
| C7-O8-C9 | 115.2 |